# Computed isomers (isolated molecules, 298.15 K)

## C5H12O2S (±1.5 kJ/mol)

isomer: enthalpy above the lowest of these (kJ/mol)
CSC[C@H](O)CCO: 0
CSCC(CO)CO: 17
COC(C)(OC)SC: 56
COO[C@H](C)CCS: 254

## C8H13NO4 (±2 kJ/mol)

CC(=O)C[C@H](NC(C)=O)OC(C)=O: 0
COC(=O)[C@H]1C[C@@H](NC(C)=O)CO1: 71
CC(=O)OCOC(=O)NCC1CC1: 99

## C10H10ClN (±0.9 kJ/mol)

Cl/C(=C\c1ccncc1)C1CC1: 0
Cl/C(=C/c1ccncc1)C1CC1: 1

## C7H9ClO2 (±0.8 kJ/mol)

C=C/C=C(\CCO)C(=O)Cl: 0
C=C/C=C(/CCO)C(=O)Cl: 13

## C6H11NO2 (±0.8 kJ/mol)

CC(=O)/C=C/N(C)CO: 0
CC(=O)/C=C\N(C)CO: 4

## C3H5F2N (±1.2 kJ/mol)

CC(=N)C(F)F: 0
N=CCC(F)F: 9
N/C=C/C(F)F: 11
C/N=C/C(F)F: 38
F/C=N\CCF: 40
C=NCC(F)F: 41
FC/C=N/CF: 58

## C12H21N5O4S (±4 kJ/mol)

COC(=O)n1cnc(S(=O)(=O)[C@H]2CCCCCN(CN)C2)n1: 0
CC(=O)n1cc(N(O)CCC[C@H]2CC[C@H](S(N)(=O)=O)C2)nn1: 58

## C4H6F3NO2Si (±0.9 kJ/mol)

O=C1N[C@H]([SiH3])[C@@H]1OC(F)(F)F: 0
O=C1N[C@H]([SiH3])[C@H]1OC(F)(F)F: 0